## Proton affinities of C=CC(CCO)OC#N (computed, gas phase, 298.15 K, machine-learned potential, ±2 kJ/mol)

| ion formed | atom | proton affinity (kJ/mol) |
| --- | --- | --- |
| C=CC(CC[OH2+])OC#N | O | 818 |